Proton affinities (computed, gas phase, 298.15 K, from a machine-learned potential, ±2 kJ/mol)

COc1csc(N)n1:

ion formed: atom | proton affinity (kJ/mol)
- COc1csc(N)[nH+]1: N | 940
- COc1csc([NH3+])n1: N | 841
- C[OH+]c1csc(N)n1: O | 794

O=S(=O)(CC1CC1)NCCO:

- O=S(=[OH+])(CC1CC1)NCCO: O | 875

NCC(=O)NCC(N)=O:

- NCC(=[OH+])NCC(N)=O: O | 937
- NC(=O)CNC(=O)C[NH3+]: N | 935

NCC1CC(=O)N(Br)C1:

- [NH3+]CC1CC(=O)N(Br)C1: N | 902
- NCC1CC(=[OH+])N(Br)C1: O | 899

COCCCN=[N+]=[N-]:

- C[OH+]CCCN=[N+]=[N-]: O | 862

C#CCCOOC:

- C#CCCO[OH+]C: O | 799
- C#CCC[OH+]OC: O | 790